## Reaction energies (calculated, isolated molecules, 298.15 K, machine-learned potential, ±0.03 eV)

{"reaction": "C#CCC(=O)OCCO + chlorine (ClCl) → C#CCC(=O)OC(Cl)CO + hydrogen chloride (Cl)", "type": "chlorination of a saturated carbon", "heat_of_reaction_ev": -1.318}
{"reaction": "C#CCC(=O)OCCO + chlorine (ClCl) → C#CCC(=O)OCC(O)Cl + hydrogen chloride (Cl)", "type": "chlorination of a saturated carbon", "heat_of_reaction_ev": -1.421}
{"reaction": "C#CCC(=O)OCCO → C#CCC(=O)OCC=O + hydrogen ([H][H])", "type": "loss of hydrogen from the alcohol", "heat_of_reaction_ev": 0.878}
{"reaction": "C#CCC(=O)OCCO + methane (C) → acetylene (C#C) + CCC(=O)OCCO", "type": "exchange of groups with methane", "heat_of_reaction_ev": 0.154}
{"reaction": "C#CCC(=O)OCCO + water (O) → carboxymethylacetylene (C#CCC(=O)O) + ethylene glycol (OCCO)", "type": "hydrolysis of the C(=O)-O bond", "heat_of_reaction_ev": 0.174}
{"reaction": "C#CCC(=O)OCCO + hydrogen ([H][H]) → C=CCC(=O)OCCO", "type": "hydrogenation of the C#C bond to C=C", "heat_of_reaction_ev": -1.829}
{"reaction": "C#CCC(=O)OCCO → C#CCC(=O)OC=C + water (O)", "type": "loss of water", "heat_of_reaction_ev": 0.405}
{"reaction": "C#CCC(=O)OCCO + methane (C) → propyne (C#CC) + CC(=O)OCCO", "type": "exchange of groups with methane", "heat_of_reaction_ev": -0.058}